Conformers of C=C(C)/C=C(/C1CC1)C(C)(C)C, calculated (isolated molecules, atoms numbered as in the SMILES, hydrogens last, ±0.1 kcal/mol):

conformer: shape | ΔE (kcal/mol)
1: C1-C2-C4-C5 77°; C4-C5-C6-C7 99°; C4-C5-C9-C10 158° | 0.00
2: C1-C2-C4-C5 -94°; C4-C5-C6-C7 -90°; C4-C5-C9-C10 142° | 1.31
3: C1-C2-C4-C5 -107°; C4-C5-C6-C7 99°; C4-C5-C9-C10 144° | 1.50